Computed reaction enthalpies from bond strengths (gas phase, 298.15 K, bond dissociation enthalpies in kcal/mol, ±0.5 kcal/mol):

NCNC(=O)OCCO + CCl -> CNC(=O)OCCO + NCCl; broken N-C in NCNC(=O)OCCO 92.8, C-Cl in CCl 83.6; formed N-C in CNC(=O)OCCO 96.1, C-Cl in NCCl 81.9; ΔH 176.4 - 178.0 = -1.6 kcal/mol

CC#CCSCCCl + S -> CS + C#CCSCCCl; broken C-C in CC#CCSCCCl 126.3, S-H in S 90.9; formed C-S in CS 74.4, C-H in C#CCSCCCl 133.6; ΔH 217.2 - 208.0 = 9.2 kcal/mol